**Enthalpies of isomers (calculated, gas phase, 298.15 K, ±1.3 kJ/mol)**

C13H23F2N3O2:

| isomer | ΔH relative to the lowest isomer listed (kJ/mol) |
| --- | --- |
| CC(=O)[C@H]1CCCC[C@H](N)[C@@](/C=N/O)(C(F)F)[C@H]1CN | 0.0 |
| CC(=O)[C@H]1CCCC[C@H](N)[C@@](/C=N\O)(C(F)F)[C@H]1CN | 18.8 |
| CC(=O)[C@H]1CCCC[C@H](N)[C@](/C=N/O)(C(F)F)[C@@H]1CN | 7.0 |
| CC(=O)[C@H]1CCCC[C@H](N)[C@](/C=N\O)(C(F)F)[C@H]1CN | 7.1 |

C3H4N4:

| isomer | ΔH relative to the lowest isomer listed (kJ/mol) |
| --- | --- |
| Nc1ccnnn1 | 72.8 |
| C1Nc2nn[nH]c21 | 267.5 |
| Nc1cncnn1 | 19.2 |
| N#CCCN=[N+]=[N-] | 118.7 |
| N#C[C@H]1CN=NN1 | 111.0 |
| C=Cn1ncnn1 | 105.2 |
| Nc1nccnn1 | 0.0 |
| C=Cc1nn[nH]n1 | 85.8 |

C8H8F2O:

| isomer | ΔH relative to the lowest isomer listed (kJ/mol) |
| --- | --- |
| C#CC[C@H](C=O)/C=C\C(F)F | 6.1 |
| C#CC[C@H](C=O)/C=C/C(F)F | 0.0 |